Conformers (computed, gas phase, atoms numbered as in the SMILES, hydrogens last, machine-learned potential, ±0.1 kcal/mol):

O=C1CC(=O)N(C(=O)O)C(=O)N1

conformer	shape	relative energy (kcal/mol)
1	C4-N6-C7-O8 -21°; N6-C7-O9-H15 7°; hydrogen bond O9-H···O11 1.65 Å	0.00
2	C4-N6-C7-O8 -87°; N6-C7-O9-H15 180°	1.01
3	C4-N6-C7-O8 -153°; N6-C7-O9-H15 -14°; hydrogen bond O9-H···O5 1.66 Å	1.61

O=C1CC(=O)N(CO)C(=O)N1

conformer	shape	relative energy (kcal/mol)
1	C4-N6-C7-O8 -111°; N6-C7-O8-H16 -72°; hydrogen bond O8-H···O10 2.25 Å	0.00
2	C4-N6-C7-O8 -86°; N6-C7-O8-H16 178°	4.01

O=C1CC(=O)N(Cc2ccccc2)C(=O)N1

conformer	shape	relative energy (kcal/mol)
1	C4-N6-C7-C8 89°; N6-C7-C8-C9 90°	0.00
2	C4-N6-C7-C8 -88°; N6-C7-C8-C9 -90°	0.00
3	C4-N6-C7-C8 -88°; N6-C7-C8-C9 91°	0.01
4	C4-N6-C7-C8 90°; N6-C7-C8-C9 92°	0.01
5	C4-N6-C7-C8 -87°; N6-C7-C8-C9 -85°	0.02

O=C1CC(=O)N(O)C(=O)N1

conformer	shape	relative energy (kcal/mol)
1	C4-N6-O7-H13 0°; hydrogen bond O7-H···O5 1.95 Å	0.00
2	C4-N6-O7-H13 -177°; hydrogen bond O7-H···O9 1.96 Å	0.71

C=C(C)[C@H]1CC1=O

conformer	shape	relative energy (kcal/mol)
1	C1-C2-C4-C5 20°	0.00
2	C1-C2-C4-C5 -94°	0.02

CC(=O)N[C@H]1CC1=O

conformer	shape	relative energy (kcal/mol)
1	C1-C2-N4-C5 175°; C2-N4-C5-C6 82°	0.00
2	C1-C2-N4-C5 -178°; C2-N4-C5-C6 -51°	1.33
3	C1-C2-N4-C5 12°; C2-N4-C5-C6 -142°	1.56
4	C1-C2-N4-C5 -6°; C2-N4-C5-C6 82°	1.85